Bonds broken and formed, computed (gas phase, 298.15 K, bond dissociation enthalpies in kcal/mol, ±0.5 kcal/mol):

CCc1cnccc1S + C -> CS + CCc1cccnc1
Broken: S-C in CCc1cnccc1S 88.1, C-H in C 104.7
Formed: S-C in CS 74.4, C-H in CCc1cccnc1 111.7
ΔH = 192.8 - 186.1 = 6.7 kcal/mol